**Calculated proton affinities (isolated molecules, 298.15 K, ±0.5 kcal/mol)**

CSC(O)(C#N)C[N+](=O)[O-]:

ion formed: atom; proton affinity (kcal/mol)
CSC(O)(C#[NH+])C[N+](=O)[O-]: N; 184.1
C[SH+]C(O)(C#N)C[N+](=O)[O-]: S; 181.2

CSCC(O)(C#N)OC(C)=O:

C[SH+]CC(O)(C#N)OC(C)=O: S; 196.2
CSCC(O)(C#N)OC(C)=[OH+]: O; 191.5
CSCC(O)(C#[NH+])OC(C)=O: N; 191.1
CSCC(O)(C#N)[OH+]C(C)=O: O; 179.7

CSCC(O)(C#N)c1ccncc1:

CSCC(O)(C#N)c1cc[nH+]cc1: N; 221.3
C[SH+]CC(O)(C#N)c1ccncc1: S; 191.8
CSCC(O)(C#[NH+])c1ccncc1: N; 187.5

CSCC(O)C#N:

C[SH+]CC(O)C#N: S; 193.0
CSCC(O)C#[NH+]: N; 186.7

C[Si](C)(C)CC(O)(C#N)CF:

C[Si](C)(C)CC(O)(C#[NH+])CF: N; 190.2
C[Si](C)(C)CC([OH2+])(C#N)CF: O; 181.8

C[Si](C)(C)CC(O)(C#N)c1ccc([N+](=O)[O-])cc1:

C[Si](C)(C)CC(O)(C#[NH+])c1ccc([N+](=O)[O-])cc1: N; 187.6